Reaction enthalpies from bond strengths (computed, gas phase, 298.15 K, bond dissociation enthalpies in kJ/mol, ±1.7 kJ/mol)

FCCP + hydrogen bromide (Br) -> FCBr + methylphosphine (CP)
Broken: C-C in FCCP 369.6, Br-H in hydrogen bromide (Br) 364.7
Formed: C-Br in FCBr 291.9, C-H in methylphosphine (CP) 410.1
ΔH = 734.3 - 702.0 = 32.3 kJ/mol